## Vibrations, calculated (gas phase, harmonic)

### C1COCC[C@@H]2CC[C@@H]3CNCS[C@@H]3[C@H]2C1, C13H23NOS

Harmonic vibrations (cm^-1): 59, 65, 114, 123, 157, 181, 209, 214, 253, 268, 300, 318, 354, 367, 389, 406, 429, 444, 465, 502, 544, 557, 588, 616, 702, 732, 783, 793, 808, 846, 855, 871, 900, 914, 918, 934, 955, 966, 1007, 1016, 1040, 1050, 1070, 1076, 1099, 1116, 1126, 1132, 1149, 1162, 1165, 1170, 1185, 1213, 1221, 1238, 1261, 1274, 1284, 1294, 1307, 1310, 1316, 1321, 1330, 1340, 1344, 1355, 1373, 1374, 1385, 1390, 1399, 1400, 1405, 1415, 1418, 1427, 1476, 1481, 1490, 1494, 1497, 1499, 1503, 1508, 1512, 1521, 2978, 2988, 2989, 3010, 3013, 3017, 3024, 3026, 3028, 3032, 3045, 3046, 3054, 3061, 3064, 3067, 3070, 3078, 3083, 3093, 3103, 3114, 3527
Zero-point energy: 929.2 kJ/mol
Entropy at 298.15 K (vibrations below 60 cm^-1 counted as 60): 495.5 J/(mol K)
Rotational constants (GHz): 0.902, 0.334, 0.270

### C1COCC[C@@H]2CC[C@@H]3CNCS[C@H]3[C@@H]2C1, C13H23NOS

Harmonic vibrations (cm^-1): 53, 73, 113, 141, 169, 210, 219, 241, 250, 289, 304, 340, 358, 373, 381, 387, 416, 432, 486, 498, 526, 566, 578, 613, 692, 731, 774, 798, 805, 853, 866, 872, 898, 911, 924, 946, 970, 985, 1005, 1023, 1043, 1062, 1065, 1076, 1089, 1105, 1122, 1138, 1150, 1158, 1164, 1177, 1196, 1205, 1217, 1232, 1246, 1260, 1275, 1293, 1300, 1304, 1312, 1329, 1334, 1344, 1358, 1369, 1372, 1383, 1388, 1391, 1394, 1395, 1404, 1412, 1417, 1430, 1470, 1485, 1485, 1488, 1494, 1495, 1500, 1502, 1504, 1532, 2980, 2987, 2993, 3003, 3014, 3020, 3022, 3026, 3027, 3032, 3042, 3049, 3057, 3062, 3070, 3072, 3073, 3078, 3081, 3088, 3093, 3122, 3518
Zero-point energy: 929.7 kJ/mol
Entropy at 298.15 K (vibrations below 60 cm^-1 counted as 60): 490.3 J/(mol K)
Rotational constants (GHz): 0.868, 0.324, 0.267

### C1COCC[C@@H]2CC[C@@H]3CNCS[C@H]3[C@H]2C1, C13H23NOS

Harmonic vibrations (cm^-1): 53, 79, 93, 164, 171, 182, 219, 231, 256, 287, 320, 331, 351, 354, 374, 395, 411, 433, 478, 509, 523, 542, 557, 647, 692, 757, 796, 804, 823, 843, 864, 890, 903, 910, 926, 938, 964, 967, 989, 1009, 1032, 1053, 1073, 1078, 1087, 1103, 1133, 1135, 1156, 1159, 1167, 1183, 1204, 1214, 1216, 1245, 1259, 1270, 1278, 1284, 1293, 1301, 1316, 1322, 1334, 1337, 1346, 1358, 1368, 1383, 1389, 1395, 1397, 1403, 1405, 1413, 1414, 1423, 1476, 1477, 1480, 1482, 1491, 1496, 1501, 1506, 1507, 1519, 2910, 2953, 2986, 2999, 3006, 3008, 3015, 3019, 3025, 3029, 3041, 3053, 3054, 3061, 3064, 3067, 3073, 3074, 3077, 3083, 3092, 3108, 3524
Zero-point energy: 928.4 kJ/mol
Entropy at 298.15 K (vibrations below 60 cm^-1 counted as 60): 491.4 J/(mol K)
Rotational constants (GHz): 0.873, 0.325, 0.272

### C1COCC[C@@H]2CC[C@H]3CNCS[C@@H]3[C@H]2C1, C13H23NOS

Harmonic vibrations (cm^-1): 57, 61, 106, 142, 150, 191, 216, 237, 260, 305, 316, 332, 353, 354, 374, 405, 409, 425, 470, 507, 528, 537, 568, 616, 693, 747, 782, 801, 810, 839, 859, 873, 894, 908, 935, 953, 971, 988, 1019, 1022, 1037, 1053, 1068, 1081, 1094, 1115, 1121, 1139, 1144, 1159, 1169, 1174, 1182, 1190, 1215, 1242, 1251, 1259, 1284, 1292, 1297, 1307, 1309, 1322, 1326, 1346, 1349, 1356, 1369, 1378, 1384, 1391, 1392, 1396, 1400, 1406, 1411, 1423, 1470, 1474, 1485, 1493, 1498, 1499, 1501, 1503, 1504, 1515, 2984, 2988, 2993, 2998, 2999, 3003, 3007, 3014, 3018, 3020, 3050, 3051, 3060, 3064, 3066, 3070, 3072, 3077, 3078, 3099, 3107, 3122, 3516
Zero-point energy: 928.6 kJ/mol
Entropy at 298.15 K (vibrations below 60 cm^-1 counted as 60): 494.4 J/(mol K)
Rotational constants (GHz): 0.897, 0.314, 0.250

### C#CCC(=O)CC(=O)C(=O)O, C7H6O4

Harmonic vibrations (cm^-1): 26, 52, 71, 81, 119, 145, 255, 298, 322, 380, 410, 435, 501, 546, 582, 651, 670, 684, 710, 751, 796, 813, 903, 974, 991, 1108, 1169, 1199, 1230, 1273, 1306, 1341, 1422, 1443, 1458, 1774, 1790, 1840, 2181, 3043, 3074, 3123, 3137, 3462, 3671
Zero-point energy: 312.3 kJ/mol
Entropy at 298.15 K (vibrations below 60 cm^-1 counted as 60): 442.1 J/(mol K)
Rotational constants (GHz): 2.200, 0.636, 0.602

### N[C@@H](F)C(=O)NCF, C3H6F2N2O

Harmonic vibrations (cm^-1): 34, 76, 84, 218, 276, 323, 378, 425, 496, 524, 578, 666, 730, 780, 858, 955, 1031, 1103, 1149, 1183, 1250, 1277, 1321, 1345, 1439, 1444, 1511, 1566, 1677, 1794, 3102, 3134, 3174, 3549, 3649, 3654
Zero-point energy: 279.6 kJ/mol
Entropy at 298.15 K (vibrations below 60 cm^-1 counted as 60): 382.2 J/(mol K)
Rotational constants (GHz): 3.458, 1.187, 1.084